Heats of reaction, computed (gas phase, 298.15 K, machine-learned potential, ±3 kJ/mol):

reaction	type	reaction enthalpy (kJ/mol)	Gibbs energy of reaction (kJ/mol)	log10 K
CS(=O)(=O)c1c[nH]c(C(=O)O)n1 + chlorine, ClCl ⇌ CS(=O)(=O)c1nc(C(=O)O)[nH]c1Cl + hydrogen chloride, Cl	chlorination of the aromatic ring	-94	-91	16.0
C#COB(O)c1cc(Cl)c2c(CN)nccc2c1 + methane, C ⇌ C#COB(O)c1cc(Cl)c2c(C)nccc2c1 + methylamine, CN	exchange of groups with methane	16	8	-1.4
C=CCC#CN(C)C + hydrogen, [H][H] ⇌ CCCC#CN(C)C	hydrogenation of the C=C bond	-127	-91	16.0